Calculated isomers (isolated molecules, 298.15 K, ±1 kJ/mol):

**C6H8O3S**

isomer: relative enthalpy (kJ/mol)
C[S@@](=O)[C@@H](C=O)/C=C/C=O: 0
C[S@@](=O)[C@H](C=O)/C=C/C=O: 4
C[S@@](=O)[C@@H](C=O)/C=C\C=O: 7
C[S@@](=O)[C@H](C=O)/C=C\C=O: 8

**C12H21N3O2S**

CCN(C(=O)OC)[C@@]1(SC)C[C@H](C#N)CCN1C: 0
CCN(C(=O)OC)[C@@]1(SC)C[C@@H](C#N)CCN1C: 1